Conformers (calculated, isolated molecules, atoms numbered as in the SMILES, hydrogens last, ±0.4 kJ/mol)

CS(=O)(=O)c1ccc2ccc(C(=O)O)nc2c1:

| conformer | shape | ΔE (kJ/mol) |
| --- | --- | --- |
| 1 | C1-S2-C5-C6 86°; C10-C11-C12-O13 0°; C11-C12-O14-H25 0°; hydrogen bond O14-H···N15 2.00 Å | 0.0 |
| 2 | C1-S2-C5-C6 85°; C10-C11-C12-O13 -1°; C11-C12-O14-H25 180° | 13.7 |

CC(=O)C[C@](O)(C#N)[Si](C)(C)C:

| conformer | shape | ΔE (kJ/mol) |
| --- | --- | --- |
| 1 | C1-C2-C4-C5 161°; C2-C4-C5-O6 59°; C4-C5-O6-H18 -56°; C4-C5-Si9-C10 59°; hydrogen bond O6-H···O3 1.97 Å | 0.0 |
| 2 | C1-C2-C4-C5 -161°; C2-C4-C5-O6 -57°; C4-C5-O6-H18 53°; C4-C5-Si9-C10 -68°; hydrogen bond O6-H···O3 1.94 Å | 11.2 |

c1ccc2sc(CCCc3nccs3)nc2c1:

| conformer | shape | ΔE (kJ/mol) |
| --- | --- | --- |
| 1 | S5-C6-C7-C8 -83°; C6-C7-C8-C9 -60°; C7-C8-C9-C10 80°; C8-C9-C10-N11 32° | 0.0 |
| 2 | S5-C6-C7-C8 135°; C6-C7-C8-C9 -59°; C7-C8-C9-C10 -58°; C8-C9-C10-N11 -44° | 0.2 |
| 3 | S5-C6-C7-C8 -151°; C6-C7-C8-C9 80°; C7-C8-C9-C10 -60°; C8-C9-C10-N11 90° | 0.4 |
| 4 | S5-C6-C7-C8 -84°; C6-C7-C8-C9 -65°; C7-C8-C9-C10 -66°; C8-C9-C10-N11 -58° | 0.9 |
| 5 | S5-C6-C7-C8 -133°; C6-C7-C8-C9 65°; C7-C8-C9-C10 65°; C8-C9-C10-N11 -83° | 2.3 |

CC(C)C[P@](C)c1cscn1:

| conformer | shape | ΔE (kJ/mol) |
| --- | --- | --- |
| 1 | C1-C2-C4-P5 68°; C2-C4-P5-C6 172°; C4-P5-C7-C8 -130° | 0.0 |
| 2 | C1-C2-C4-P5 169°; C2-C4-P5-C6 -77°; C4-P5-C7-C8 -129° | 3.1 |
| 3 | C1-C2-C4-P5 -61°; C2-C4-P5-C6 -173°; C4-P5-C7-C8 -136° | 3.8 |
| 4 | C1-C2-C4-P5 60°; C2-C4-P5-C6 -96°; C4-P5-C7-C8 -128° | 6.0 |